Distorted molecules, calculated positions (Å), displacements from the relaxed shape (Å), forces (kcal/mol/Å, ±0.2) and work on the way back, half of force times distance (kcal/mol). Atoms in the order of the SMILES, hydrogens last

## C=C[C@@H](OC/C=C\OC)c1ccc([N+](=O)[O-])cc1

C1: at (0.966, 0.619, -2.520); moved by (0.037, 0.019, 0.054); force (8.6, 3.1, -48.4); work (1.1)
C2: at (0.765, -0.512, -1.822); moved by (-0.008, -0.045, -0.030); force (-8.9, 52.9, 26.7); work (1.6)
C3: at (0.020, -0.418, -0.500); moved by (0.005, 0.016, -0.006); force (-0.2, -25.7, 9.3); work (0.2)
O4: at (-1.149, -1.277, -0.568); moved by (-0.030, 0.004, -0.006); force (77.5, -26.3, 35.7); work (1.3)
C5: at (-2.133, -0.788, -1.301); moved by (0.070, -0.096, -0.020); force (-52.1, 118.7, -7.7); work (7.4)
C6: at (-2.839, 0.361, -0.482); moved by (0.049, -0.008, -0.002); force (-23.6, -12.4, 33.7); work (0.6)
C7: at (-2.778, 1.694, -0.670); moved by (0.037, 0.018, 0.067); force (30.2, -67.7, -59.5); work (2.0)
O8: at (-2.089, 2.157, -1.776); moved by (-0.012, -0.023, -0.014); force (3.4, 17.8, 4.4); work (0.3)
C9: at (-2.335, 3.527, -2.107); moved by (0.027, -0.011, -0.045); force (-56.9, 4.7, 50.8); work (1.9)
C10: at (0.875, -0.980, 0.691); moved by (-0.006, -0.097, 0.031); force (35.6, 114.6, -49.4); work (6.4)
C11: at (0.475, -1.958, 1.478); moved by (-0.033, -0.013, -0.003); force (-11.6, -23.3, 21.0); work (-0.3)
C12: at (1.279, -2.281, 2.566); moved by (-0.035, 0.049, 0.020); force (49.9, -5.6, 21.3); work (0.8)
C13: at (2.511, -1.655, 2.787); moved by (0.019, -0.018, 0.014); force (-29.7, 8.3, -13.6); work (0.5)
N14: at (3.404, -2.017, 3.941); moved by (0.059, 0.019, 0.044); force (-52.3, -10.0, -71.3); work (3.2)
O15: at (3.099, -2.955, 4.592); moved by (0.136, 0.004, -0.010); force (-35.7, -56.4, 45.2); work (2.8)
O16: at (4.428, -1.456, 4.034); moved by (0.039, -0.035, -0.029); force (76.5, 61.0, 5.7); work (-0.3)
C17: at (2.892, -0.594, 1.919); moved by (-0.001, -0.015, -0.051); force (117.5, -24.5, 142.0); work (3.5)
C18: at (2.113, -0.190, 1.018); moved by (0.034, 0.020, 0.108); force (-136.1, 33.1, -187.7); work (12.1)
H19: at (1.542, 0.576, -3.500); moved by (0.066, 0.035, 0.004); force (-15.7, 0.0, 32.2); work (0.5)
H20: at (0.491, 1.621, -2.352); moved by (-0.008, 0.067, -0.052); force (10.3, -29.5, 9.2); work (1.3)
H21: at (1.201, -1.446, -2.068); moved by (0.018, -0.015, 0.004); force (6.6, -15.3, -7.9); work (-0.2)
H22: at (-0.297, 0.652, -0.332); moved by (0.011, 0.056, -0.031); force (7.6, -24.7, 1.5); work (0.7)
H23: at (-1.854, -0.272, -2.237); moved by (-0.001, 0.017, -0.003); force (5.1, -17.2, 0.5); work (0.1)
H24: at (-2.873, -1.497, -1.442); moved by (0.012, 0.019, 0.039); force (-26.4, -38.0, -13.3); work (0.8)
H25: at (-3.453, 0.043, 0.441); moved by (0.006, -0.026, 0.055); force (25.9, 9.8, -35.4); work (1.0)
H26: at (-3.334, 2.342, -0.107); moved by (-0.005, -0.068, 0.019); force (-23.8, 43.6, 30.7); work (1.1)
H27: at (-1.634, 3.901, -2.812); moved by (0.026, 0.059, 0.019); force (10.6, -2.0, -14.1); work (0.1)
H28: at (-3.416, 3.650, -2.425); moved by (-0.036, 0.003, 0.011); force (29.3, -4.3, -5.8); work (0.6)
H29: at (-2.308, 4.155, -1.171); moved by (-0.078, -0.012, 0.008); force (9.6, -11.3, -18.1); work (0.4)
H30: at (-0.466, -2.414, 1.267); moved by (-0.050, 0.050, -0.015); force (-6.3, -11.9, 3.8); work (0.2)
H31: at (1.058, -3.103, 3.187); moved by (0.015, 0.046, -0.005); force (-11.0, -15.8, 17.3); work (0.5)
H32: at (3.808, -0.032, 2.174); moved by (-0.012, 0.039, -0.006); force (-10.0, -13.1, -5.4); work (0.2)
H33: at (2.335, 0.625, 0.207); moved by (-0.043, 0.020, -0.059); force (-3.9, -32.4, 46.4); work (1.6)

Sum of the work: 53.9 kcal/mol. Energy above the relaxed shape: 52.9 kcal/mol

## C=C(C)[C@@H]1C=C1Oc1ccccc1

C1: at (1.330, -2.836, -0.282); moved by (0.119, 0.023, -0.038); force (-19.0, -113.1, 64.8); work (3.7)
C2: at (1.656, -1.641, 0.030); moved by (0.051, -0.028, -0.001); force (-11.9, 61.7, 7.4); work (1.2)
C3: at (2.003, -1.217, 1.391); moved by (-0.028, -0.032, -0.012); force (-25.0, 3.6, 75.8); work (0.2)
C4: at (1.518, -0.642, -1.002); moved by (-0.097, -0.067, 0.034); force (66.0, 96.1, 34.7); work (5.8)
C5: at (2.680, 0.499, -1.024); moved by (0.009, -0.049, 0.035); force (260.7, -70.0, -77.7); work (-1.5)
C6: at (1.610, 0.887, -0.782); moved by (0.138, 0.020, -0.075); force (-332.5, 49.6, 95.3); work (26.0)
O7: at (0.694, 1.806, -0.298); moved by (0.034, 0.002, -0.094); force (-9.1, 18.3, 6.3); work (0.4)
C8: at (-0.774, 1.568, -0.135); moved by (-0.089, 0.086, -0.023); force (99.6, -74.0, -119.2); work (6.2)
C9: at (-1.363, 0.802, -1.200); moved by (-0.018, 0.027, -0.094); force (-69.6, 30.8, 111.0); work (4.2)
C10: at (-2.769, 0.461, -0.964); moved by (-0.064, -0.059, -0.007); force (101.5, 12.7, -50.9); work (3.4)
C11: at (-3.331, 0.842, 0.186); moved by (0.061, -0.134, 0.024); force (-42.9, 47.1, 68.9); work (3.6)
C12: at (-2.682, 1.613, 1.206); moved by (0.032, -0.084, 0.066); force (37.3, -41.8, -101.2); work (1.0)
C13: at (-1.375, 1.969, 0.981); moved by (-0.021, 0.018, -0.028); force (23.8, 62.7, 90.9); work (1.0)
H14: at (0.980, -3.211, -1.188); moved by (0.071, -0.072, 0.056); force (-6.5, -3.3, -35.9); work (1.1)
H15: at (1.269, -3.573, 0.582); moved by (0.083, 0.051, 0.062); force (5.4, 16.2, -30.3); work (0.3)
H16: at (1.399, -0.319, 1.821); moved by (-0.010, 0.044, 0.059); force (14.8, -37.8, -21.9); work (1.6)
H17: at (2.082, -2.023, 2.226); moved by (0.127, -0.013, 0.119); force (-20.5, 21.0, -39.9); work (3.8)
H18: at (2.984, -0.877, 1.444); moved by (-0.075, -0.055, 0.047); force (45.5, 23.4, -7.8); work (2.5)
H19: at (1.233, -0.855, -1.953); moved by (0.000, 0.081, 0.038); force (-21.0, -29.5, -54.6); work (2.2)
H20: at (3.704, 0.786, -1.299); moved by (-0.006, 0.021, -0.092); force (-14.2, -14.8, 7.8); work (0.5)
H21: at (-0.853, 0.470, -2.023); moved by (-0.043, 0.035, -0.044); force (27.9, -11.4, -40.7); work (-0.1)
H22: at (-3.201, 0.026, -1.832); moved by (0.025, 0.058, -0.107); force (-23.7, -11.9, 0.2); work (0.7)
H23: at (-4.397, 0.853, 0.331); moved by (0.051, 0.078, 0.061); force (-8.1, -17.9, -4.1); work (1.0)
H24: at (-3.144, 2.096, 1.948); moved by (0.097, 0.039, -0.064); force (-50.3, 25.2, 64.7); work (4.0)
H25: at (-0.803, 2.685, 1.752); moved by (0.004, 0.181, -0.006); force (-28.3, -42.9, -43.8); work (3.8)

Sum of the work: 76.6 kcal/mol. Energy above the relaxed shape: 77.5 kcal/mol

## COC(=O)C(CB(O)O)(OC)OC

C1: at (-0.072, -1.904, -2.633); moved by (0.000, 0.000, 0.000); force (-0.9, -0.2, -0.2); work (0.0)
O2: at (-0.360, -1.047, -1.518); moved by (0.000, 0.000, 0.000); force (0.6, 0.1, -0.3); work (0.0)
C3: at (0.671, -0.295, -1.126); moved by (0.000, 0.000, 0.000); force (-1.1, -0.1, 0.2); work (0.0)
O4: at (1.747, -0.290, -1.659); moved by (0.000, 0.000, 0.000); force (0.8, 0.0, -0.3); work (0.0)
C5: at (0.361, 0.510, 0.153); moved by (0.000, 0.000, 0.000); force (-1.0, -0.4, -1.1); work (0.0)
C6: at (0.794, -0.316, 1.359); moved by (0.000, 0.000, 0.000); force (2.3, -5.3, 5.8); work (0.0)
B7: at (-0.092, -1.576, 1.730); moved by (0.000, 0.000, 0.000); force (-3.9, -34.7, 23.9); work (0.0)
O8: at (-1.326, -1.826, 1.220); moved by (0.000, 0.000, 0.000); force (0.9, 5.6, -3.8); work (0.0)
O9: at (0.346, -2.520, 2.680); moved by (-0.073, -0.086, 0.023); force (135.8, 186.0, -61.3); work (13.7)
O10: at (1.105, 1.684, 0.182); moved by (0.000, 0.000, 0.000); force (-0.2, -0.6, 0.5); work (0.0)
C11: at (0.870, 2.571, -0.905); moved by (0.000, 0.000, 0.000); force (-0.1, 0.8, 0.1); work (0.0)
O12: at (-1.030, 0.772, 0.127); moved by (0.000, 0.000, 0.000); force (0.2, -0.1, 0.2); work (0.0)
C13: at (-1.499, 1.519, 1.245); moved by (0.000, 0.000, 0.000); force (0.3, 0.4, 0.2); work (0.0)
H14: at (-0.992, -2.444, -2.826); moved by (0.000, 0.000, 0.000); force (0.5, 0.2, 0.1); work (0.0)
H15: at (0.732, -2.589, -2.380); moved by (0.000, 0.000, 0.000); force (0.1, 0.0, 0.0); work (0.0)
H16: at (0.219, -1.312, -3.496); moved by (0.000, 0.000, 0.000); force (-0.1, 0.0, 0.3); work (0.0)
H17: at (1.832, -0.616, 1.207); moved by (0.000, 0.000, 0.000); force (0.5, 0.4, 0.0); work (0.0)
H18: at (0.815, 0.355, 2.222); moved by (0.000, 0.000, 0.000); force (0.3, -0.2, 0.1); work (0.0)
H19: at (-1.567, -1.172, 0.553); moved by (0.000, 0.000, 0.000); force (-0.6, -0.2, -0.2); work (0.0)
H20: at (-0.191, -3.151, 2.846); moved by (0.000, 0.000, 0.000); force (-134.3, -150.4, 35.9); work (0.0)
H21: at (-0.179, 2.862, -0.957); moved by (0.000, 0.000, 0.000); force (0.3, -0.2, 0.0); work (0.0)
H22: at (1.483, 3.447, -0.713); moved by (0.000, 0.000, 0.000); force (-0.3, -0.5, 0.0); work (0.0)
H23: at (1.174, 2.122, -1.850); moved by (0.000, 0.000, 0.000); force (0.1, -0.2, -0.1); work (0.0)
H24: at (-1.518, 0.909, 2.150); moved by (0.000, 0.000, 0.000); force (0.0, 0.1, -0.1); work (0.0)
H25: at (-0.881, 2.400, 1.414); moved by (0.000, 0.000, 0.000); force (-0.3, -0.3, 0.0); work (0.0)
H26: at (-2.512, 1.822, 0.999); moved by (0.000, 0.000, 0.000); force (-0.1, 0.0, 0.0); work (0.0)

Sum of the work: 13.7 kcal/mol. Energy above the relaxed shape: 12.1 kcal/mol

## C=Cc1cccc(-c2ccc([N+](=O)[O-])cc2)c1

C1: at (2.854, 3.889, 1.735); moved by (0.000, 0.000, 0.000); force (0.4, 0.5, 0.5); work (0.0)
C2: at (2.247, 2.703, 1.644); moved by (0.000, 0.000, 0.000); force (0.3, 1.0, 0.1); work (0.0)
C3: at (1.226, 2.321, 0.660); moved by (0.000, 0.000, 0.000); force (-7.9, -2.4, -7.4); work (0.0)
C4: at (0.643, 3.235, -0.224); moved by (0.000, 0.000, 0.000); force (-36.3, 14.3, -43.5); work (0.0)
C5: at (-0.367, 2.904, -1.217); moved by (-0.052, 0.086, -0.082); force (106.7, -172.3, 165.5); work (17.0)
C6: at (-0.713, 1.486, -1.182); moved by (0.000, 0.000, 0.000); force (-5.0, 52.8, -21.0); work (0.0)
C7: at (-0.152, 0.556, -0.307); moved by (0.000, 0.000, 0.000); force (1.7, 10.1, -1.3); work (0.0)
C8: at (-0.569, -0.862, -0.342); moved by (0.000, 0.000, 0.000); force (-1.6, 0.9, -1.3); work (0.0)
C9: at (0.363, -1.886, -0.146); moved by (0.000, 0.000, 0.000); force (0.1, -0.6, -0.1); work (0.0)
C10: at (-0.022, -3.218, -0.176); moved by (0.000, 0.000, 0.000); force (-0.7, 1.1, 0.2); work (0.0)
C11: at (-1.356, -3.516, -0.406); moved by (0.000, 0.000, 0.000); force (0.9, -0.7, 0.2); work (0.0)
N12: at (-1.774, -4.922, -0.434); moved by (0.000, 0.000, 0.000); force (-1.0, 0.5, -0.2); work (0.0)
O13: at (-2.955, -5.158, -0.645); moved by (0.000, 0.000, 0.000); force (0.3, 0.2, 0.0); work (0.0)
O14: at (-0.918, -5.772, -0.244); moved by (0.000, 0.000, 0.000); force (0.7, -0.4, 0.1); work (0.0)
C15: at (-2.308, -2.530, -0.608); moved by (0.000, 0.000, 0.000); force (-0.7, 0.9, -0.1); work (0.0)
C16: at (-1.905, -1.203, -0.574); moved by (0.000, 0.000, 0.000); force (0.5, -0.8, 0.3); work (0.0)
C17: at (0.812, 0.989, 0.606); moved by (0.000, 0.000, 0.000); force (0.5, 0.4, 0.3); work (0.0)
H18: at (3.597, 4.069, 2.498); moved by (0.000, 0.000, 0.000); force (-0.1, -0.2, -0.2); work (0.0)
H19: at (2.634, 4.705, 1.061); moved by (0.000, 0.000, 0.000); force (0.0, -0.1, 0.0); work (0.0)
H20: at (2.525, 1.924, 2.346); moved by (0.000, 0.000, 0.000); force (-0.5, 0.3, -0.7); work (0.0)
H21: at (0.933, 4.276, -0.195); moved by (0.000, 0.000, 0.000); force (3.9, 0.7, 4.0); work (0.0)
H22: at (-0.752, 3.532, -1.819); moved by (0.000, 0.000, 0.000); force (-61.3, 100.2, -95.9); work (0.0)
H23: at (-1.442, 1.167, -1.913); moved by (0.000, 0.000, 0.000); force (-1.5, -5.8, 0.2); work (0.0)
H24: at (1.404, -1.639, 0.009); moved by (0.000, 0.000, 0.000); force (0.1, 0.1, 0.0); work (0.0)
H25: at (0.686, -4.017, -0.032); moved by (0.000, 0.000, 0.000); force (0.4, -0.4, 0.0); work (0.0)
H26: at (-3.337, -2.806, -0.777); moved by (0.000, 0.000, 0.000); force (0.1, 0.0, 0.1); work (0.0)
H27: at (-2.640, -0.422, -0.704); moved by (0.000, 0.000, 0.000); force (-0.1, 0.2, -0.1); work (0.0)
H28: at (1.238, 0.281, 1.306); moved by (0.000, 0.000, 0.000); force (0.1, -0.2, 0.2); work (0.0)

Sum of the work: 17.0 kcal/mol. Energy above the relaxed shape: 15.9 kcal/mol